Conformers of CCO[C@@H]1CCC[C@](N(NC(N)=O)C(F)F)(P(C)C)[C@H]1NC(C)=O (calculated, isolated molecules, atoms numbered as in the SMILES, hydrogens last, machine-learned potential, ±0.004 eV)

{"conformer": "1", "shape": "C1-C2-O3-C4 178°; C2-O3-C4-C5 -85°; C7-C8-N9-N10 58°; C8-N9-N10-C11 124°; N9-N10-C11-N12 160°; hydrogen bond N21-H···O13 1.95 Å", "energy_above_the_lowest_ev": 0.000}
{"conformer": "2", "shape": "C1-C2-O3-C4 -176°; C2-O3-C4-C5 -88°; C7-C8-N9-N10 160°; C8-N9-N10-C11 85°; N9-N10-C11-N12 -168°; O3 on C4 equatorial; N9 on C8 axial; P17 on C8 equatorial; N21 on C20 equatorial; hydrogen bond N10-H···O24 1.87 Å", "energy_above_the_lowest_ev": 0.034}
{"conformer": "3", "shape": "C1-C2-O3-C4 179°; C2-O3-C4-C5 -86°; C7-C8-N9-N10 3°; C8-N9-N10-C11 84°; N9-N10-C11-N12 173°; hydrogen bond N21-H···O13 2.02 Å", "energy_above_the_lowest_ev": 0.042}
{"conformer": "4", "shape": "C1-C2-O3-C4 71°; C2-O3-C4-C5 -105°; C7-C8-N9-N10 167°; C8-N9-N10-C11 97°; N9-N10-C11-N12 23°; O3 on C4 equatorial; N9 on C8 axial; P17 on C8 equatorial; N21 on C20 equatorial; hydrogen bond N10-H···O24 1.83 Å", "energy_above_the_lowest_ev": 0.138}
{"conformer": "5", "shape": "C1-C2-O3-C4 -82°; C2-O3-C4-C5 -91°; C7-C8-N9-N10 20°; C8-N9-N10-C11 -91°; N9-N10-C11-N12 173°; hydrogen bond N10-H···O24 1.95 Å", "energy_above_the_lowest_ev": 0.150}